Calculated acidities of CCCNC(=O)OCS (isolated molecules, 298.15 K, machine-learned potential, ±2 kJ/mol)

| ion formed | atom | deprotonation enthalpy (kJ/mol) |
| --- | --- | --- |
| CCCNC(=O)OC[S-] | S | 1455.7 |
| CCC[N-]C(=O)OCS | N | 1482.3 |